Molecules relaxed and distorted, calculated positions (nm). Atoms in the order of the SMILES, hydrogens last

C#CC[C@@H]1CC[C@@H]1C(C)(C)C:

702.7 kJ/mol higher:
atom x y z
C1 0.2589 0.2790 0.2221
C2 0.1992 0.1940 0.1884
C3 0.1284 0.0609 0.1100
C4 0.0386 0.1395 0.0046
C5 -0.0850 0.2000 0.0887
C6 -0.1620 0.0545 0.0613
C7 -0.0711 0.0369 -0.0560
C8 -0.0265 -0.1151 -0.0833
C9 0.0078 -0.1913 0.0199
C10 -0.1658 -0.1751 -0.1622
C11 0.0907 -0.1125 -0.1945
H12 0.2906 0.3650 0.2855
H13 0.0891 0.0197 0.1922
H14 0.1971 0.0122 0.0681
H15 0.0745 0.2068 -0.0537
H16 -0.0828 0.2208 0.1867
H17 -0.1328 0.2785 0.0369
H18 -0.1630 0.0009 0.1604
H19 -0.2679 0.0691 0.0384
H20 -0.1030 0.0833 -0.1396
H21 0.1033 -0.1839 0.0738
H22 -0.0806 -0.2082 0.0958
H23 0.0113 -0.3083 -0.0063
H24 -0.1210 -0.2802 -0.1917
H25 -0.1879 -0.1162 -0.2306
H26 -0.2332 -0.1868 -0.0877
H27 0.0402 -0.0464 -0.2714
H28 0.1006 -0.2081 -0.2268
H29 0.1625 -0.0681 -0.1522

Relaxed:
atom x y z
C1 0.2601 0.2799 0.2378
C2 0.2048 0.1870 0.1845
C3 0.1358 0.0772 0.1168
C4 0.0342 0.1311 0.0162
C5 -0.0883 0.1935 0.0873
C6 -0.1646 0.0608 0.0659
C7 -0.0650 0.0291 -0.0478
C8 -0.0314 -0.1142 -0.0899
C9 0.0074 -0.2062 0.0259
C10 -0.1564 -0.1724 -0.1563
C11 0.0821 -0.1101 -0.1920
H12 0.3092 0.3611 0.2851
H13 0.0861 0.0152 0.1915
H14 0.2099 0.0143 0.0672
H15 0.0863 0.1953 -0.0547
H16 -0.0729 0.2276 0.1896
H17 -0.1318 0.2744 0.0290
H18 -0.1522 -0.0060 0.1510
H19 -0.2703 0.0663 0.0406
H20 -0.1025 0.0792 -0.1376
H21 0.1015 -0.1777 0.0722
H22 -0.0697 -0.2080 0.1029
H23 0.0189 -0.3082 -0.0113
H24 -0.1374 -0.2739 -0.1915
H25 -0.1870 -0.1118 -0.2418
H26 -0.2397 -0.1761 -0.0859
H27 0.0555 -0.0469 -0.2770
H28 0.1038 -0.2101 -0.2297
H29 0.1738 -0.0702 -0.1480

CC(C)(C)c1cccc(/C=C\OC(F)(F)F)c1:

Relaxed:
atom x y z
C1 -0.2451 -0.0077 -0.2069
C2 -0.1960 0.0221 -0.0650
C3 -0.2875 0.1269 -0.0006
C4 -0.2052 -0.1064 0.0170
C5 -0.0537 0.0770 -0.0707
C6 -0.0272 0.1929 -0.1447
C7 0.1009 0.2455 -0.1513
C8 0.2053 0.1836 -0.0839
C9 0.1822 0.0680 -0.0091
C10 0.2966 0.0082 0.0598
C11 0.3040 -0.0980 0.1400
O12 0.1926 -0.1746 0.1715
C13 0.2136 -0.2744 0.2593
F14 0.2581 -0.2298 0.3768
F15 0.0989 -0.3364 0.2782
F16 0.3031 -0.3628 0.2149
C17 0.0520 0.0161 -0.0037
H18 -0.3469 -0.0467 -0.2036
H19 -0.1814 -0.0820 -0.2550
H20 -0.2454 0.0818 -0.2691
H21 -0.2880 0.2199 -0.0574
H22 -0.3899 0.0895 0.0038
H23 -0.2548 0.1494 0.1009
H24 -0.3085 -0.1413 0.0175
H25 -0.1433 -0.1856 -0.0254
H26 -0.1748 -0.0906 0.1204
H27 -0.1073 0.2426 -0.1977
H28 0.1196 0.3349 -0.2092
H29 0.3052 0.2247 -0.0893
H30 0.3917 0.0575 0.0443
H31 0.3965 -0.1310 0.1845
H32 0.0342 -0.0732 0.0537

263.6 kJ/mol higher:
atom x y z
C1 -0.2518 -0.0144 -0.2142
C2 -0.2041 0.0241 -0.0652
C3 -0.2827 0.1295 0.0018
C4 -0.1968 -0.1056 0.0188
C5 -0.0498 0.0808 -0.0664
C6 -0.0238 0.1923 -0.1404
C7 0.1058 0.2402 -0.1492
C8 0.2051 0.1776 -0.0797
C9 0.1842 0.0662 -0.0115
C10 0.2963 0.0080 0.0611
C11 0.3080 -0.0894 0.1427
O12 0.1914 -0.1747 0.1701
C13 0.2063 -0.2681 0.2584
F14 0.2597 -0.2250 0.3751
F15 0.1026 -0.3433 0.2757
F16 0.3054 -0.3610 0.2208
C17 0.0564 0.0228 -0.0045
H18 -0.3488 -0.0482 -0.2002
H19 -0.1876 -0.0759 -0.2535
H20 -0.2486 0.0768 -0.2782
H21 -0.2842 0.2159 -0.0610
H22 -0.3884 0.0892 0.0029
H23 -0.2586 0.1532 0.1034
H24 -0.3159 -0.1351 0.0127
H25 -0.1390 -0.1863 -0.0295
H26 -0.1752 -0.0856 0.1177
H27 -0.1057 0.2356 -0.1982
H28 0.1123 0.3392 -0.2090
H29 0.3072 0.2234 -0.0896
H30 0.4007 0.0607 0.0396
H31 0.3959 -0.1321 0.1822
H32 0.0362 -0.0808 0.0519

COC(=O)[C@@H]1COC(=O)[C@H]1OC(F)(F)F:

595.7 kJ/mol higher:
atom x y z
C1 -0.2096 -0.0228 -0.2380
O2 -0.1393 0.0613 -0.1599
C3 -0.0258 0.0057 -0.1134
O4 0.0101 -0.1326 -0.1421
C5 0.0485 0.0762 -0.0196
C6 0.1817 0.0983 -0.0647
O7 0.2614 0.1167 0.0529
C8 0.2205 0.0545 0.1630
O9 0.2524 0.0584 0.2736
C10 0.0883 0.0020 0.1300
O11 -0.0187 0.0024 0.2301
C12 -0.1032 -0.0814 0.2261
F13 -0.1859 -0.0642 0.3111
F14 -0.1767 -0.1181 0.1194
F15 -0.0451 -0.2164 0.2543
H16 -0.2946 0.0433 -0.2919
H17 -0.1684 -0.0393 -0.3322
H18 -0.2535 -0.1221 -0.2063
H19 -0.0170 0.1570 0.0085
H20 0.1987 0.1969 -0.1327
H21 0.2305 0.0256 -0.1249
H22 0.1195 -0.1081 0.0923

Relaxed:
atom x y z
C1 -0.2160 -0.0215 -0.2510
O2 -0.1367 0.0534 -0.1576
C3 -0.0271 -0.0096 -0.1157
O4 0.0080 -0.1186 -0.1532
C5 0.0502 0.0721 -0.0153
C6 0.1919 0.1028 -0.0652
O7 0.2723 0.1181 0.0528
C8 0.2132 0.0588 0.1587
O9 0.2588 0.0576 0.2685
C10 0.0823 -0.0046 0.1120
O11 -0.0138 0.0093 0.2152
C12 -0.1020 -0.0914 0.2263
F13 -0.1852 -0.0622 0.3238
F14 -0.1727 -0.1091 0.1137
F15 -0.0433 -0.2080 0.2532
H16 -0.2990 0.0431 -0.2767
H17 -0.1571 -0.0462 -0.3387
H18 -0.2512 -0.1131 -0.2041
H19 -0.0030 0.1635 0.0100
H20 0.1981 0.1954 -0.1215
H21 0.2307 0.0200 -0.1242
H22 0.1015 -0.1097 0.0895